Geometry (calculated, gas phase, Å, at the energy minimum):

29
C9H18N2
H -0.3410 1.4990 -0.7845
C -1.5530 -0.9847 1.2842
H 1.9596 1.2038 0.0554
H -1.9817 -0.9939 2.2874
C 0.6556 -1.1399 -2.0882
H -2.7093 1.3723 1.9947
H 0.8466 0.2167 1.9427
H -2.3153 -1.3256 0.5829
H 4.0010 0.3203 -1.0770
C 1.9808 0.5343 -0.8095
H -0.4422 0.8667 2.9487
H 3.3729 -0.7362 -0.0182
H 1.6102 -1.6189 -2.2992
H 0.4346 -0.4557 -2.9099
H 0.3165 1.8906 1.7282
C -0.0231 0.8755 1.9416
H 1.9260 1.1646 -1.7007
C 0.7450 -0.3591 -0.7711
C -0.5287 0.4562 -0.5055
H -1.3305 0.1046 -1.1606
H 0.8847 -1.0901 0.0304
N -1.2338 -2.9480 -1.9764
C -1.0750 0.4232 0.9314
H -1.9611 2.3990 0.7679
H -0.7401 -1.7110 1.2664
H -3.0378 1.0839 0.2844
C -0.3931 -2.1568 -2.0452
C -2.2663 1.3768 0.9980
N 3.1987 -0.2676 -0.8982

Structure: CC(C)(C)C[C@H](CN)CC#N

23
C7H8N2O5S
C -1.1254 0.3971 0.4973
N 2.3657 0.2141 0.5931
H 2.9239 -1.5114 1.5942
O 0.3506 -2.5239 1.4389
H 2.7738 0.0161 -0.3098
O 2.0023 2.4771 -0.2481
C -2.2342 -0.1198 -0.1618
H -1.0518 0.3701 1.5768
O -3.2673 -0.7045 0.4960
N 1.0826 -1.8791 0.7082
O 1.1475 -1.9654 -0.5047
H -3.1969 -0.4487 -2.0371
C -1.3027 0.5511 -2.2789
S 1.3446 1.5173 0.5683
O 1.0077 1.7574 1.9322
C 2.0420 -0.9092 1.3907
C -0.1770 1.0628 -1.6421
C -0.1077 0.9725 -0.2584
C -2.3232 -0.0417 -1.5499
H 1.5635 -0.6058 2.3146
H 0.6234 1.5298 -2.1956
H -3.0573 -0.7675 1.4305
H -1.3837 0.6114 -3.3543

Structure: O=[N+]([O-])CNS(=O)(=O)c1cccc(O)c1

22
C7H8N6O
N -3.3120 2.0456 1.5876
N 2.0604 -1.7640 0.1269
C -2.9709 1.1135 0.6769
N 0.9164 -1.7226 0.7546
H 4.4293 -1.9577 -1.0700
N 0.6987 -0.4632 -1.0614
O -3.7653 0.5051 -0.0085
C -1.4670 0.8492 0.4939
C 2.9568 -0.7523 -1.9676
C -0.6398 1.4615 1.5315
C 4.1697 -1.3018 -1.8882
H 2.6857 -0.0952 -2.7818
N -0.0390 1.9703 2.3785
H -4.2887 2.2398 1.7142
H -1.4136 -1.1561 1.3485
N 0.1266 -0.9490 0.0298
C 1.9178 -0.9908 -0.9789
H -1.9178 -1.0548 -0.3544
C -1.2402 -0.6607 0.3973
H -1.1894 1.2910 -0.4652
H 4.9165 -1.1007 -2.6407
H -2.6341 2.4927 2.1769

Structure: C=Cc1nnn(C[C@H](C#N)C(N)=O)n1

29
C11H13FO4
C -1.9873 -1.5565 0.8508
H -1.0814 2.4127 -2.0758
H 2.1190 0.4344 0.0723
C -1.4266 -1.0532 -0.3197
O 2.4740 0.3925 -0.8210
F -1.6946 -2.7108 2.8750
C -0.1674 1.8521 -0.1101
H 0.5944 1.1967 2.9407
H -0.2626 -0.4396 -2.5890
O -1.3354 2.1478 -0.0577
C -1.1661 -2.2249 1.7380
C 0.6272 1.8684 -1.4019
H 1.1604 -1.4376 -2.3253
H -0.9275 0.7215 2.1338
O 0.5741 1.5244 0.9496
C -0.1432 1.4704 2.1961
C 0.5266 -0.6730 -1.8744
C 1.4001 0.5774 -1.7185
H 0.7855 -2.9560 2.2080
C -0.0709 -1.2154 -0.6038
H 1.8571 0.7652 -2.6905
H 1.7688 -2.0657 0.1003
H -0.5757 2.4420 2.4153
H -2.0579 -0.5237 -1.0205
H -3.0372 -1.4373 1.0735
O -0.2373 2.1578 -2.4683
C 0.7204 -1.9108 0.3158
C 0.1825 -2.4143 1.4943
H 1.3811 2.6555 -1.2868

Structure: COC(=O)[C@H](O)[C@@H](O)Cc1ccc(F)cc1

41
C14H24N2O
H 0.6720 1.0922 0.9982
H -0.0550 0.5813 3.3576
H 0.3907 3.2962 0.1503
C -2.4309 -0.6692 -1.3498
H 2.1770 -0.3583 2.3995
H 2.5695 -0.3401 -2.2999
H 2.2189 2.0332 -0.5117
C 0.2536 2.9242 -0.8639
C -0.3004 0.5606 -0.8305
H 2.9020 0.1113 0.1117
H -1.4459 2.0209 -1.8899
N 1.8023 -0.4252 -1.6474
H -2.2303 -2.3862 -2.6858
H -1.6853 2.1310 -0.1616
C 1.6072 -1.2276 2.0527
H -1.3894 -0.5261 3.6292
C -0.5424 -0.3204 2.9731
C -2.9617 -1.9073 -2.0382
H 0.5912 -1.8497 0.2725
H -1.5760 -0.9429 1.1960
C -0.9389 1.9472 -0.9271
H 2.2953 -2.0766 2.0532
C 1.1213 -0.9595 0.6319
C 0.1355 0.2155 0.6107
O -3.1754 0.1041 -0.7698
C 0.9419 0.7458 -1.7178
H -0.0673 -2.3982 2.7138
H -1.7464 0.7609 1.5351
H -3.8383 -1.6313 -2.6177
H 0.8207 -1.6350 4.0217
C -1.0340 -0.0629 1.5528
C 2.2925 -0.7049 -0.3026
C 0.4474 -1.4788 3.0085
H 2.0086 2.5900 -2.1594
H 0.5759 0.8097 -2.7461
H -3.2770 -2.6164 -1.2743
H 2.9288 -1.5895 -0.3505
N -1.0859 -0.5113 -1.4236
C 1.4950 2.1235 -1.3202
H 0.0763 3.7927 -1.4948
H -0.5432 -1.2231 -1.8858

Structure: CC(=O)N[C@]12CCC[C@H]1NC[C@H]1CCCC[C@@H]12

41
C14H24N2O
H 0.7563 2.1664 0.5911
H 1.3700 -0.1593 2.4412
C -1.8741 -3.4166 -1.3105
H 1.7586 -0.7739 -3.3494
N -0.4620 -1.4567 -1.1824
H -0.6762 1.1671 3.0814
H 2.3165 1.3310 2.2807
H -1.3425 1.9104 -0.7916
H 2.8452 0.3847 -2.6151
H -1.3190 3.5306 1.2616
H -1.6424 -3.3918 -2.3737
C -1.6701 1.1209 -0.1070
H 0.2462 2.6588 2.9558
C 0.3466 -0.3681 -0.6192
C 0.8275 0.4748 -1.8073
C -0.3798 1.9637 2.3911
H 3.4946 -1.3807 -1.1743
C 2.0230 -0.2959 -2.4066
H -0.8068 -0.3709 1.1534
H -1.7673 -4.4295 -0.9349
C -2.4836 1.7407 1.0254
H -2.8743 0.9389 1.6588
C 1.6692 -0.9535 -0.0831
H 1.4643 -1.8015 0.5777
C -0.9870 -2.5039 -0.4936
C -1.6253 2.6755 1.8721
H 1.1509 1.4460 -1.4430
H -3.3444 2.2781 0.6245
H -2.9106 -3.1105 -1.1724
H -0.7143 -1.3811 -2.1514
H -2.2075 3.0735 2.7046
C 0.4271 1.3544 1.2499
H -2.2922 0.4322 -0.6827
N 2.4013 0.1155 0.5926
O -0.7906 -2.6985 0.6951
H 2.1110 -2.3476 -1.6608
C 1.6704 0.6365 1.7417
C -0.4515 0.3899 0.4500
H 3.2998 -0.2448 0.8858
H 0.0238 0.6454 -2.5258
C 2.4194 -1.3504 -1.3497

Structure: CC(=O)N[C@]12CCC[C@H]1NC[C@@H]1CCCC[C@H]12